## Effects of one substituent (computed, gas phase, 298.15 K, ±2 kJ/mol)

### Bond dissociation enthalpy

| substituent | molecule | product | bond dissociation enthalpy (kJ/mol) |
| --- | --- | --- | --- |
| dimethylamino | C=CCNC(C(=O)O)N(C)C | C=CCN[C](C(=O)O)N(C)C + [H] | 337.3 |
| propynyl | C=CCNC(C#CC)C(=O)O | C=CCN[C](C#CC)C(=O)O + [H] | 292.8 |
| mercapto | C=CCNC(S)C(=O)O | C=CCN[C](S)C(=O)O + [H] | 328.2 |
| H | C=CCNCC(=O)O | C=CCN[CH]C(=O)O + [H] | 330.0 |
| 4-pyridyl | C=CCNC(C(=O)O)c1ccncc1 | C=CCN[C](C(=O)O)c1ccncc1 + [H] | 318.4 |
| acetamido | C=CCNC(NC(C)=O)C(=O)O | C=CCN[C](NC(C)=O)C(=O)O + [H] | 349.4 |
| nitro | C=CCNC(C(=O)O)[N+](=O)[O-] | C=CCN[C](C(=O)O)[N+](=O)[O-] + [H] | 356.9 |

### Deprotonation enthalpy

| substituent | molecule | product | deprotonation enthalpy (kJ/mol) |
| --- | --- | --- | --- |
| formyl | O=CCOS(=O)(=O)c1ccccc1 | O=C[CH-]OS(=O)(=O)c1ccccc1 | 1436.3 |
| cyano | N#CCOS(=O)(=O)c1ccccc1 | N#C[CH-]OS(=O)(=O)c1ccccc1 | 1477.4 |
| nitro | O=[N+]([O-])COS(=O)(=O)c1ccccc1 | O=[N+]([O-])[CH-]OS(=O)(=O)c1ccccc1 | 1428.8 |
| methylsulfonyl | CS(=O)(=O)COS(=O)(=O)c1ccccc1 | CS(=O)(=O)[CH-]OS(=O)(=O)c1ccccc1 | 1465.9 |
| methoxycarbonyl | COC(=O)COS(=O)(=O)c1ccccc1 | COC(=O)[CH-]OS(=O)(=O)c1ccccc1 | 1481.1 |
| acetyl | CC(=O)COS(=O)(=O)c1ccccc1 | CC(=O)[CH-]OS(=O)(=O)c1ccccc1 | 1451.1 |
| methylsulfinyl | CS(=O)COS(=O)(=O)c1ccccc1 | CS(=O)[CH-]OS(=O)(=O)c1ccccc1 | 1495.7 |

### Loss of hydrogen from the alcohol

| substituent | molecule | product | reaction enthalpy (kJ/mol) |
| --- | --- | --- | --- |
| aminomethyl | N#Cc1ccc(C(O)CC(=O)CCN)cc1 | N#Cc1ccc(C(=O)CC(=O)CCN)cc1 + [H][H] | 71.7 |
| H | CC(=O)CC(O)c1ccc(C#N)cc1 | CC(=O)CC(=O)c1ccc(C#N)cc1 + [H][H] | 70.4 |
| difluoromethyl | N#Cc1ccc(C(O)CC(=O)CC(F)F)cc1 | N#Cc1ccc(C(=O)CC(=O)CC(F)F)cc1 + [H][H] | 69.8 |
| bromo | N#Cc1ccc(C(O)CC(=O)CBr)cc1 | N#Cc1ccc(C(=O)CC(=O)CBr)cc1 + [H][H] | 70.6 |
| mercapto | N#Cc1ccc(C(O)CC(=O)CS)cc1 | N#Cc1ccc(C(=O)CC(=O)CS)cc1 + [H][H] | 70.3 |
| fluoro | N#Cc1ccc(C(O)CC(=O)CF)cc1 | N#Cc1ccc(C(=O)CC(=O)CF)cc1 + [H][H] | 69.6 |
| isopropenyl | C=C(C)CC(=O)CC(O)c1ccc(C#N)cc1 | C=C(C)CC(=O)CC(=O)c1ccc(C#N)cc1 + [H][H] | 70.2 |